Relaxed molecules: calculated positions (Å); atoms in the order of the SMILES, hydrogens last

## COC(=O)/C=C/C=C\F

16
COC(=O)/C=C/C=C\F
C 2.973 1.133 -1.510
O 2.224 0.344 -0.582
C 0.893 0.522 -0.651
O 0.363 1.280 -1.427
C 0.200 -0.324 0.339
C -1.137 -0.302 0.433
C -1.870 -1.106 1.386
C -3.198 -1.109 1.497
F -3.972 -0.349 0.714
H 4.012 0.880 -1.336
H 2.683 0.894 -2.529
H 2.799 2.191 -1.331
H 0.812 -0.950 0.972
H -1.692 0.347 -0.232
H -1.325 -1.753 2.059
H -3.766 -1.700 2.198

## C=C[C@H](OC/C=C\CCl)C(C)=O

25
C=C[C@H](OC/C=C\CCl)C(C)=O
C 1.384 0.021 3.169
C 0.079 0.160 2.956
C -0.594 -0.124 1.647
O 0.338 -0.636 0.726
C -0.300 -1.226 -0.396
C 0.768 -1.571 -1.379
C 0.811 -1.217 -2.665
C -0.218 -0.420 -3.388
Cl 0.421 1.220 -3.757
C -1.225 1.187 1.152
C -0.353 2.091 0.329
O -2.359 1.463 1.472
H 1.811 0.252 4.133
H 2.040 -0.334 2.389
H -0.583 0.518 3.735
H -1.418 -0.830 1.804
H -1.037 -0.538 -0.822
H -0.837 -2.126 -0.075
H 1.589 -2.147 -0.971
H 1.669 -1.513 -3.256
H -1.130 -0.275 -2.821
H -0.464 -0.865 -4.347
H 0.612 2.219 0.817
H -0.850 3.047 0.198
H -0.152 1.645 -0.647